Computed bond lengths and angles (isolated molecules, atoms numbered as in the SMILES, hydrogens last)

**CC(=O)C/C=N/OC(=O)CCl**

bond	length (Å)
C1-C2	1.503
C2=O3	1.210
C2-C4	1.520
C4-C5	1.489
C5=N6	1.272
N6-O7	1.420
O7-C8	1.367
C8=O9	1.187
C8-C10	1.516
C10-Cl11	1.760

angle	value (degrees)
C1-C2-O3	122.7
C1-C2-C4	116.0
O3-C2-C4	121.4
C2-C4-C5	112.1
C4-C5-N6	117.7
C5-N6-O7	108.6
N6-O7-C8	112.3
O7-C8-O9	126.3
O7-C8-C10	106.1
O9-C8-C10	127.6
C8-C10-Cl11	111.9

**C#C[C@H]1C[C@H]1SC**

bond	length (Å)
C1#C2	1.206
C2-C3	1.437
C3-C4	1.510
C4-C5	1.497
C5-S6	1.766
S6-C7	1.802
C5-C3	1.522

angle	value (degrees)
C1-C2-C3	179.1
C2-C3-C4	119.8
C2-C3-C5	120.8
C4-C3-C5	59.1
C3-C4-C5	60.8
C4-C5-S6	117.9
C4-C5-C3	60.0
S6-C5-C3	121.1
C5-S6-C7	99.1

**O=C(O)CC(=O)/C=C(/O)CF**

bond	length (Å)
O1=C2	1.199
C2-O3	1.332
C2-C4	1.525
C4-C5	1.513
C5=O6	1.235
C5-C7	1.444
C7=C8	1.351
C8-O9	1.332
C8-C10	1.509
C10-F11	1.393

angle	value (degrees)
O1-C2-O3	122.4
O1-C2-C4	120.8
O3-C2-C4	116.8
C2-C4-C5	117.8
C4-C5-O6	120.9
C4-C5-C7	116.7
O6-C5-C7	122.4
C5-C7-C8	121.7
C7-C8-O9	119.5
C7-C8-C10	124.8
O9-C8-C10	115.7
C8-C10-F11	107.8